Distorted molecules: calculated positions (Å) and forces (eV/Å, ±0.009); atoms in the order of the SMILES, hydrogens last

CO/C=C\c1cccc(-c2ccc(N)cc2)c1

Energy above the relaxed shape: 0.555 eV

atom x y z Fx Fy Fz
C1 2.324 -1.493 3.602 -0.912 -0.652 1.327
O2 1.137 -1.278 2.863 -0.305 0.091 -0.254
C3 -0.001 -1.797 3.424 2.393 0.357 0.462
C4 -1.185 -1.735 2.877 -1.375 -0.044 -0.653
C5 -1.577 -1.150 1.617 -2.508 -0.276 -0.685
C6 -2.992 -1.227 1.226 2.657 -0.100 1.282
C7 -3.415 -0.698 0.049 -1.054 -0.477 0.544
C8 -2.518 -0.076 -0.786 -1.124 0.870 -2.398
C9 -1.199 0.025 -0.511 1.490 -1.009 2.069
C10 -0.243 0.644 -1.424 1.768 1.723 1.977
C11 -0.384 0.599 -2.765 0.554 0.141 -2.795
C12 0.532 1.222 -3.669 -0.272 -0.116 1.171
C13 1.611 1.950 -3.143 -0.959 -0.431 -1.126
N14 2.532 2.540 -4.002 1.348 0.641 1.597
C15 1.762 2.042 -1.766 -0.731 -0.462 0.137
C16 0.873 1.439 -0.907 -1.279 -1.395 -0.958
C17 -0.733 -0.554 0.735 1.313 1.442 -1.663
H18 3.136 -1.003 3.132 0.535 0.515 -0.655
H19 2.542 -2.567 3.669 -0.013 0.191 0.033
H20 2.208 -1.080 4.624 0.122 -0.243 -0.410
H21 0.150 -2.229 4.389 0.020 -0.345 0.465
H22 -1.962 -2.213 3.439 -0.324 -0.091 0.255
H23 -3.613 -1.715 1.939 -0.738 -0.241 0.170
H24 -4.466 -0.784 -0.193 0.070 0.145 -0.205
H25 -2.883 0.348 -1.742 0.165 -0.238 0.711
H26 -1.183 0.025 -3.217 -0.066 -0.005 0.107
H27 0.387 1.132 -4.747 0.059 0.022 0.347
H28 2.193 2.781 -4.885 -0.641 0.213 -1.352
H29 3.022 3.345 -3.594 -0.350 -0.716 -0.263
H30 2.572 2.597 -1.383 0.830 0.568 0.460
H31 1.026 1.498 0.150 -0.037 0.130 0.382
H32 0.338 -0.461 0.955 -0.637 -0.208 -0.076

O=CC[C@H](Cc1ccc(F)cc1)C(F)(F)F

Energy above the relaxed shape: 0.738 eV

atom x y z Fx Fy Fz
O1 -0.300 1.676 -1.719 0.002 0.038 -0.010
C2 -0.352 0.521 -2.062 -0.008 -0.040 0.015
C3 -1.229 -0.521 -1.411 -0.028 0.016 -0.018
C4 -1.698 -0.128 -0.013 -0.016 -0.033 0.014
C5 -0.726 -0.597 1.082 0.012 0.006 0.004
C6 0.674 -0.096 0.856 -0.030 -0.037 -0.003
C7 1.643 -0.915 0.280 0.019 -0.068 -0.018
C8 2.925 -0.441 0.015 -0.711 -0.412 0.096
C9 3.220 0.868 0.342 -8.462 -3.182 1.706
F10 4.305 1.279 0.125 9.961 3.795 -1.997
C11 2.289 1.712 0.924 -0.788 -0.238 0.173
C12 1.017 1.219 1.176 0.006 0.099 0.040
C13 -3.076 -0.683 0.255 0.029 0.011 -0.010
F14 -3.100 -2.024 0.191 -0.008 0.000 0.000
F15 -3.974 -0.237 -0.634 -0.018 0.008 -0.007
F16 -3.522 -0.339 1.468 -0.007 -0.003 0.004
H17 0.232 0.166 -2.928 0.007 -0.002 -0.002
H18 -0.701 -1.475 -1.404 0.008 -0.006 0.006
H19 -2.079 -0.649 -2.089 0.016 0.004 0.012
H20 -1.796 0.958 0.023 0.005 -0.002 0.003
H21 -0.723 -1.688 1.102 -0.007 0.007 0.001
H22 -1.093 -0.255 2.049 0.000 -0.007 -0.012
H23 1.401 -1.943 0.043 -0.023 0.007 0.006
H24 3.685 -1.069 -0.425 0.019 0.021 -0.001
H25 2.563 2.727 1.163 0.036 0.037 0.001
H26 0.275 1.871 1.619 -0.015 -0.022 -0.005